Calculated conformers of CO[N@]1C[C@@H]1c1cccs1 (isolated molecules, atoms numbered as in the SMILES, hydrogens last, from a machine-learned potential, ±0.4 kJ/mol)

| conformer | shape | energy above the lowest (kJ/mol) |
| --- | --- | --- |
| 1 | C1-O2-N3-C4 163°; C4-C5-C6-C7 152° | 0.00 |
| 2 | C1-O2-N3-C4 161°; C4-C5-C6-C7 -13° | 1.40 |